Geometry and vibrations (computed, gas phase, Å, at the energy minimum)

NC[C@H]1C[C@@H](C2CC2)CC[C@@H]1CO, C11H21NO:

Harmonic vibrations (cm^-1): 55, 65, 102, 116, 146, 185, 205, 247, 266, 281, 298, 334, 347, 361, 432, 455, 474, 492, 528, 592, 755, 779, 794, 830, 848, 865, 885, 904, 930, 940, 946, 989, 1007, 1018, 1023, 1045, 1050, 1073, 1080, 1091, 1111, 1128, 1137, 1140, 1148, 1164, 1181, 1202, 1212, 1224, 1242, 1266, 1282, 1292, 1310, 1317, 1321, 1348, 1356, 1378, 1387, 1392, 1402, 1412, 1432, 1439, 1473, 1484, 1490, 1499, 1502, 1509, 1518, 1520, 1652, 2963, 2970, 2980, 2996, 2999, 3003, 3009, 3015, 3055, 3064, 3069, 3072, 3074, 3137, 3139, 3144, 3224, 3237, 3498, 3562, 3582
Zero-point energy: 196.6 kcal/mol
Entropy at 298.15 K (vibrations below 60 cm^-1 counted as 60): 473.1 J/(mol K)
Rotational constants (GHz): 1.597, 0.411, 0.344

34
NC[C@H]1C[C@@H](C2CC2)CC[C@@H]1CO
H 1.019 -0.697 1.535
C -0.829 0.986 -1.452
C 3.065 2.578 0.642
O -3.111 -1.988 -1.511
H -2.919 -0.176 -2.359
C -1.011 -2.236 0.761
H -1.124 1.201 -2.481
C -2.693 -0.647 -1.402
N -2.415 -2.491 1.109
H -1.411 1.660 -0.813
H -2.700 -1.874 1.859
C 1.097 0.952 0.157
H 1.302 -1.162 -0.134
C 0.723 -0.484 0.505
H -0.658 -1.127 -1.793
H 2.369 1.608 2.517
H -0.343 -2.455 1.600
C 3.093 1.524 1.719
H 3.213 0.576 -0.267
H 0.878 2.315 -1.497
H 0.557 1.620 0.842
C -1.204 -0.459 -1.115
H 1.234 0.658 -1.960
H -1.330 -0.135 1.002
H -3.102 -2.334 -0.601
H -2.523 -3.435 1.457
H 4.053 1.130 2.017
C 0.653 1.272 -1.263
H -3.274 -0.116 -0.636
C 2.571 1.191 0.352
H -0.741 -2.911 -0.054
H 2.323 3.359 0.727
C -0.767 -0.791 0.322
H 4.006 2.890 0.216

O=C=C(CC(F)(F)F)B(O)O, C4H4BF3O3:

Harmonic vibrations (cm^-1): 41, 67, 72, 116, 123, 193, 268, 316, 364, 418, 446, 502, 536, 541, 545, 585, 633, 643, 685, 766, 848, 918, 1007, 1035, 1100, 1167, 1192, 1286, 1308, 1341, 1398, 1406, 1446, 1482, 2190, 3069, 3125, 3871, 3885
Zero-point energy: 58.5 kcal/mol
Entropy at 298.15 K (vibrations below 60 cm^-1 counted as 60): 433.8 J/(mol K)
Rotational constants (GHz): 1.539, 0.790, 0.585

15
O=C=C(CC(F)(F)F)B(O)O
C -1.466 -1.017 0.907
B 0.046 0.825 1.388
O -0.385 0.796 2.680
F 0.846 -2.026 -1.270
H 0.131 1.377 3.243
H -1.320 -0.583 -1.629
F 1.868 -0.133 -1.129
H 1.414 1.540 0.175
O 1.039 1.693 1.043
C -0.646 -0.125 0.378
H -0.473 0.945 -1.481
C 0.770 -0.743 -1.618
F 0.852 -0.678 -2.950
C -0.494 -0.085 -1.123
O -2.182 -1.786 1.386

N#C[C@]1(B(O)O)CC[C@H]2C[C@H]21, C7H10BNO2:

Harmonic vibrations (cm^-1): 43, 106, 124, 138, 170, 279, 302, 350, 392, 438, 494, 536, 551, 579, 615, 644, 679, 706, 816, 831, 848, 906, 949, 964, 996, 1019, 1034, 1041, 1061, 1073, 1081, 1110, 1128, 1153, 1205, 1228, 1243, 1323, 1342, 1364, 1377, 1394, 1446, 1493, 1500, 1520, 2268, 3050, 3083, 3098, 3134, 3151, 3188, 3197, 3239, 3831, 3854
Zero-point energy: 106.8 kcal/mol
Entropy at 298.15 K (vibrations below 60 cm^-1 counted as 60): 412.1 J/(mol K)
Rotational constants (GHz): 1.528, 1.076, 0.799

21
N#C[C@]1(B(O)O)CC[C@H]2C[C@H]21
C -0.577 -0.369 0.089
H -3.164 -0.824 -0.392
C -0.148 1.043 0.510
C 1.265 0.970 1.034
O -2.802 -0.590 -1.251
H 1.011 2.749 -0.258
H 1.596 -0.937 1.933
B -1.464 -0.358 -1.238
N -2.056 -1.401 1.990
H -1.436 -0.062 -3.147
C 0.772 -1.121 -0.065
H 2.760 -0.578 0.658
C 0.976 1.670 -0.265
O -0.829 -0.075 -2.404
H 1.133 -0.972 -1.080
H -0.889 1.681 0.968
H 1.285 1.215 -1.195
H 0.654 -2.191 0.090
C -1.362 -0.948 1.181
C 1.717 -0.470 0.954
H 1.557 1.566 1.885